**Computed conformers (isolated molecules, atoms numbered as in the SMILES, hydrogens last, ±0.1 kcal/mol)**

O=C(O[C@H]1CCCCN1)[C@@H]1CC[C@H]2NCC[C@H]21:

| conformer | shape | ΔE (kcal/mol) |
| --- | --- | --- |
| 1 | O1-C2-O3-C4 2°; C2-O3-C4-C5 167°; O1-C2-C10-C11 14°; O3 on C4 axial | 0.00 |
| 2 | O1-C2-O3-C4 2°; C2-O3-C4-C5 79°; O1-C2-C10-C11 23°; O3 on C4 axial | 1.08 |
| 3 | O1-C2-O3-C4 -1°; C2-O3-C4-C5 172°; O1-C2-C10-C11 -118°; O3 on C4 axial | 1.29 |
| 4 | O1-C2-O3-C4 -2°; C2-O3-C4-C5 172°; O1-C2-C10-C11 83°; O3 on C4 axial | 1.53 |
| 5 | O1-C2-O3-C4 0°; C2-O3-C4-C5 79°; O1-C2-C10-C11 15°; O3 on C4 axial | 2.74 |

O=C(O[C@H]1CCCCN1)[C@@H]1CC[C@H]2NCC[C@@H]21:

| conformer | shape | ΔE (kcal/mol) |
| --- | --- | --- |
| 1 | O1-C2-O3-C4 -1°; C2-O3-C4-C5 83°; O1-C2-C10-C11 -135°; O3 on C4 axial | 0.00 |
| 2 | O1-C2-O3-C4 0°; C2-O3-C4-C5 84°; O1-C2-C10-C11 30°; O3 on C4 axial | 1.98 |
| 3 | O1-C2-O3-C4 4°; C2-O3-C4-C5 -73°; O1-C2-C10-C11 23°; O3 on C4 equatorial; hydrogen bond N9-H···O1 2.18 Å | 2.75 |
| 4 | O1-C2-O3-C4 -2°; C2-O3-C4-C5 88°; O1-C2-C10-C11 -128°; O3 on C4 equatorial | 3.59 |

Oc1cc2cccc(C3CC3)c2[nH]1:

| conformer | shape | ΔE (kcal/mol) |
| --- | --- | --- |
| 1 | H14-O1-C2-C3 0°; C7-C8-C9-C10 -45° | 0.00 |
| 2 | H14-O1-C2-C3 -1°; C7-C8-C9-C10 144° | 1.75 |
| 3 | H14-O1-C2-C3 -123°; C7-C8-C9-C10 -111° | 2.55 |
| 4 | H14-O1-C2-C3 -179°; C7-C8-C9-C10 -144° | 5.25 |

N[C@H](O[C@H](O)c1cnc(CO)c(F)n1)[C@H]1CC[C@@H]1Br:

| conformer | shape | ΔE (kcal/mol) |
| --- | --- | --- |
| 1 | H20-N1-C2-O3 79°; N1-C2-O3-C4 65°; C2-O3-C4-O5 -82°; O3-C4-O5-H24 53°; O3-C4-C6-C7 107°; hydrogen bond O5-H···N1 2.04 Å; hydrogen bond O11-H···N8 2.03 Å | 0.00 |
| 2 | H20-N1-C2-O3 -67°; N1-C2-O3-C4 171°; C2-O3-C4-O5 -58°; O3-C4-O5-H24 -81°; O3-C4-C6-C7 -86°; hydrogen bond O5-H···N14 2.16 Å; hydrogen bond O11-H···N8 2.03 Å | 0.87 |
| 3 | H20-N1-C2-O3 -163°; N1-C2-O3-C4 65°; C2-O3-C4-O5 -82°; O3-C4-O5-H24 53°; O3-C4-C6-C7 112°; hydrogen bond O5-H···N1 2.05 Å; hydrogen bond O11-H···N8 2.03 Å | 1.63 |
| 4 | H20-N1-C2-O3 -164°; N1-C2-O3-C4 66°; C2-O3-C4-O5 -81°; O3-C4-O5-H24 52°; O3-C4-C6-C7 112°; hydrogen bond O5-H···N1 2.03 Å | 2.38 |
| 5 | H20-N1-C2-O3 72°; N1-C2-O3-C4 87°; C2-O3-C4-O5 63°; O3-C4-O5-H24 -107°; O3-C4-C6-C7 -73°; hydrogen bond O5-H···N14 2.03 Å; hydrogen bond O11-H···N8 2.03 Å | 2.73 |

N[C@H](O[C@@H](O)c1cnc(CO)c(F)n1)[C@H]1CC[C@H]1Br:

| conformer | shape | ΔE (kcal/mol) |
| --- | --- | --- |
| 1 | H20-N1-C2-O3 -164°; N1-C2-O3-C4 70°; C2-O3-C4-O5 70°; O3-C4-O5-H24 84°; O3-C4-C6-C7 80°; hydrogen bond O5-H···N14 2.14 Å; hydrogen bond O11-H···N8 2.03 Å | 0.00 |
| 2 | H20-N1-C2-O3 79°; N1-C2-O3-C4 71°; C2-O3-C4-O5 72°; O3-C4-O5-H24 80°; O3-C4-C6-C7 85°; hydrogen bond O5-H···N14 2.19 Å; hydrogen bond O11-H···N8 2.03 Å | 0.27 |
| 3 | H20-N1-C2-O3 -76°; N1-C2-O3-C4 72°; C2-O3-C4-O5 63°; O3-C4-O5-H24 78°; O3-C4-C6-C7 87°; hydrogen bond O5-H···N14 2.20 Å; hydrogen bond O11-H···N8 2.03 Å | 1.28 |
| 4 | H20-N1-C2-O3 -63°; N1-C2-O3-C4 84°; C2-O3-C4-O5 137°; O3-C4-O5-H24 -45°; O3-C4-C6-C7 -98°; hydrogen bond O11-H···N8 2.03 Å | 3.15 |

N[C@H](O[C@@H](O)c1cnc(CO)c(F)n1)[C@@H]1CC[C@H]1Br:

| conformer | shape | ΔE (kcal/mol) |
| --- | --- | --- |
| 1 | H20-N1-C2-O3 -153°; N1-C2-O3-C4 68°; C2-O3-C4-O5 70°; O3-C4-O5-H24 78°; O3-C4-C6-C7 89°; hydrogen bond O5-H···N14 2.20 Å; hydrogen bond O11-H···N8 2.03 Å | 0.00 |
| 2 | H20-N1-C2-O3 -157°; N1-C2-O3-C4 71°; C2-O3-C4-O5 69°; O3-C4-O5-H24 83°; O3-C4-C6-C7 80°; hydrogen bond O5-H···N14 2.15 Å; hydrogen bond O11-H···N8 2.03 Å | 1.63 |
| 3 | H20-N1-C2-O3 79°; N1-C2-O3-C4 72°; C2-O3-C4-O5 69°; O3-C4-O5-H24 81°; O3-C4-C6-C7 85°; hydrogen bond O5-H···N14 2.17 Å; hydrogen bond O11-H···N8 2.03 Å | 1.63 |
| 4 | H20-N1-C2-O3 65°; N1-C2-O3-C4 88°; C2-O3-C4-O5 -64°; O3-C4-O5-H24 -63°; O3-C4-C6-C7 -126°; hydrogen bond O11-H···N8 2.03 Å | 2.08 |
| 5 | H20-N1-C2-O3 -54°; N1-C2-O3-C4 80°; C2-O3-C4-O5 135°; O3-C4-O5-H24 -49°; O3-C4-C6-C7 -97°; hydrogen bond O11-H···N8 2.03 Å | 2.76 |